Calculated effects of one substituent (isolated molecules, 298.15 K, from a machine-learned potential, ±0.02 eV)

**Deprotonation enthalpy**

substituent: molecule; product; deprotonation enthalpy (eV)
- nitro: CC(=O)NCOC[N+](=O)[O-]; CC(=O)NCO[CH-][N+](=O)[O-]; 14.962
- formyl: CC(=O)NCOCC=O; CC(=O)NCO[CH-]C=O; 14.994
- acetyl: CC(=O)COCNC(C)=O; CC(=O)[CH-]OCNC(C)=O; 15.112
- methoxycarbonyl: COC(=O)COCNC(C)=O; COC(=O)[CH-]OCNC(C)=O; 15.438
- methylsulfonyl: CC(=O)NCOCS(C)(=O)=O; CC(=O)NCO[CH-]S(C)(=O)=O; 15.517
- carboxy: CC(=O)NCOCC(=O)O; CC(=O)NCO[CH-]C(=O)O; 15.641
- carbamoyl: CC(=O)NCOCC(N)=O; CC(=O)NCO[CH-]C(N)=O; 15.716
- cyano: CC(=O)NCOCC#N; CC(=O)NCO[CH-]C#N; 15.954

**Proton affinity**

substituent: molecule; product; proton affinity (eV)
- fluoro: CNC(=O)NF; CNC(=[OH+])NF; 8.638
- cyanomethyl: CNC(=O)NCC#N; CNC(=[OH+])NCC#N; 9.022
- phenoxy: CNC(=O)NOc1ccccc1; CNC(=[OH+])NOc1ccccc1; 9.209
- H: CNC(N)=O; CNC(N)=[OH+]; 9.264
- silyl: CNC(=O)N[SiH3]; CNC(=[OH+])N[SiH3]; 9.283
- ethyl: CCNC(=O)NC; CCNC(=[OH+])NC; 9.512
- carboxymethyl: CNC(=O)NCC(=O)O; CNC(=[OH+])NCC(=O)O; 9.559
- benzyl: CNC(=O)NCc1ccccc1; CNC(=[OH+])NCc1ccccc1; 9.692